**Isomers (computed, isolated molecules, 298.15 K, from a machine-learned potential, ±0.2 kcal/mol)**

**C13H15F**

isomer: enthalpy above the lowest of these (kcal/mol)
- CC/C=C/[C@@H]1C[C@@H]1c1ccc(F)cc1: 0.0
- CC/C=C/[C@@H]1C[C@H]1c1ccc(F)cc1: 0.1
- CC/C=C\[C@@H]1C[C@H]1c1ccc(F)cc1: 0.3
- CC/C=C\[C@@H]1C[C@@H]1c1ccc(F)cc1: 1.2

**C8H15NO2**

- CC(=O)N/C=C\OCC(C)C: 0.0
- CC(=O)N/C=C/OCC(C)C: 2.9

**C11H17N**

- C=CC[C@H]1CC[C@H](CC#N)CC1: 0.0
- C=CC[C@H]1CC[C@@H](CC#N)CC1: 1.3